Relaxed molecules, calculated positions (Å). Atoms in the order of the SMILES, hydrogens last

Positions:
C1 -2.163 -0.923 1.245
S2 -2.110 0.875 1.369
C3 -2.412 1.303 -0.363
C4 -1.289 0.727 -1.173
O5 -1.409 -0.224 -1.912
C6 0.079 1.408 -1.027
O7 0.141 2.607 -0.889
C8 1.268 0.484 -1.124
N9 1.214 -0.452 -0.013
C10 1.660 0.185 1.216
C11 2.005 -1.638 -0.293
H12 -3.106 -1.248 0.812
H13 -1.324 -1.294 0.660
H14 -2.088 -1.299 2.263
H15 -2.394 2.390 -0.407
H16 -3.366 0.911 -0.706
H17 2.188 1.082 -1.145
H18 1.174 -0.074 -2.056
H19 1.550 -0.515 2.043
H20 1.048 1.059 1.429
H21 2.714 0.495 1.158
H22 1.933 -2.325 0.548
H23 1.618 -2.135 -1.181
H24 3.067 -1.402 -0.455

SMILES: CSCC(=O)C(=O)CN(C)C

Positions:
C1 2.416 -0.148 -1.130
C2 1.661 0.614 -0.338
C3 1.181 1.974 -0.741
C4 1.273 0.144 1.044
C5 -0.207 0.286 1.342
C6 -0.566 1.105 2.314
O7 -0.860 1.830 3.175
C8 -1.201 -0.468 0.585
C9 -0.957 -1.441 -0.350
C10 -2.150 -1.986 -0.902
C11 -3.277 -1.422 -0.384
S12 -2.899 -0.213 0.776
H13 2.729 0.196 -2.107
H14 2.742 -1.132 -0.819
H15 0.091 1.994 -0.797
H16 1.477 2.724 -0.006
H17 1.584 2.259 -1.711
H18 1.829 0.730 1.780
H19 1.570 -0.898 1.177
H20 0.037 -1.744 -0.639
H21 -2.166 -2.763 -1.650
H22 -4.305 -1.642 -0.616

SMILES: C=C(C)CC(=C=O)c1cccs1

Positions:
C1 1.791 2.438 2.157
C2 1.283 1.037 1.852
C3 0.531 0.991 0.534
C4 0.008 -0.371 0.170
O5 0.193 -1.346 0.903
C6 -0.728 -0.503 -1.081
C7 -1.212 -1.710 -1.443
O8 -1.080 -2.827 -0.752
C9 -1.986 -1.926 -2.724
F10 -3.209 -2.384 -2.463
F11 -2.110 -0.795 -3.416
F12 -1.374 -2.818 -3.501
H13 2.472 2.785 1.379
H14 0.967 3.150 2.218
H15 2.327 2.465 3.104
H16 0.627 0.690 2.650
H17 2.114 0.333 1.815
H18 1.167 1.329 -0.291
H19 -0.322 1.678 0.545
H20 -0.887 0.354 -1.715
H21 -0.567 -2.572 0.057

SMILES: CCCC(=O)/C=C(\O)C(F)(F)F